One bond to hydrogen stretched or pressed, calculated positions (Å) and forces (kcal/mol/Å, ±0.2). Atoms in the order of the SMILES, hydrogens last

molecule                    bond    relaxed length (Å)  length (Å)  force on H, away from its neighbour (kcal/mol/Å)  energy above the relaxed shape (kcal/mol)
C[Si](C)(C)[C@H]1N[C@H]1CF  C1–H10  1.091               1.004       86.0                                              3.5

# C[Si](C)(C)[C@H]1N[C@H]1CF

{"atoms": ["C", "Si", "C", "C", "C", "N", "C", "C", "F", "H", "H", "H", "H", "H", "H", "H", "H", "H", "H", "H", "H", "H", "H"],
 "positions": [[-2.113, 0.625, 0.699], [-0.76, 0.142, -0.49], [-1.482, -0.668, -2.011], [0.227, 1.639, -1.0], [0.284, -1.174, 0.344], [1.658, -1.443, -0.173], [1.478, -1.0, 1.213], [2.039, 0.351, 1.518], [1.17, 1.055, 2.348], [-2.754, 1.273, 0.279], [-2.686, -0.246, 1.022], [-1.687, 1.095, 1.586], [-2.144, 0.014, -2.546], [-2.059, -1.556, -1.75], [-0.69, -0.973, -2.696], [1.121, 1.354, -1.555], [-0.383, 2.269, -1.651], [0.523, 2.242, -0.142], [-0.282, -2.067, 0.603], [1.83, -2.441, -0.191], [1.608, -1.744, 1.99], [2.993, 0.278, 2.038], [2.167, 0.917, 0.599]],
 "forces": [[51.3, -52.5, 34.8], [1.1, -1.0, 1.3], [-0.5, -0.3, -0.1], [-0.4, 0.5, 0.2], [-0.2, 0.2, -0.7], [0.2, -0.2, 0.0], [0.0, -0.5, 0.5], [0.1, 0.0, -0.5], [-0.1, 0.2, 0.2], [-54.7, 55.5, -36.3], [1.3, -0.8, 0.5], [1.1, -1.4, 0.5], [0.1, 0.1, 0.0], [0.0, 0.1, 0.0], [0.2, 0.0, -0.2], [0.3, -0.1, -0.1], [0.1, -0.1, 0.0], [0.0, -0.1, -0.1], [0.1, 0.0, 0.0], [-0.1, 0.1, 0.1], [0.1, 0.3, -0.3], [0.0, 0.1, 0.0], [-0.1, -0.1, 0.3]]}